Calculated positions (Å) and forces (kJ/mol/Å, ±0.9), a distorted molecule. Atoms in the order of the SMILES, hydrogens last

**COP(=O)(OC)OCCCO**

Energy above the relaxed shape: 50.6 kJ/mol

24
positions, forces
C 2.961 -0.708 -0.127 -0.9 -1.2 -3.5
O 1.852 0.009 0.437 -1.0 1.2 1.0
P 0.645 0.356 -0.496 0.9 -4.8 -3.7
O 0.018 -0.765 -1.204 1.7 1.3 1.3
O 1.279 1.439 -1.445 -0.7 0.8 0.2
C 0.492 1.906 -2.549 1.3 0.9 -0.7
O -0.306 1.133 0.470 -0.8 -0.6 7.1
C -1.686 0.730 0.667 -26.0 -1.8 -2.8
C -1.836 -0.178 1.865 -306.1 -50.2 44.5
C -1.170 -1.537 1.693 -27.6 -3.7 -1.1
O -1.649 -2.233 0.562 4.5 -0.4 1.5
H 2.609 -1.610 -0.622 0.5 0.9 0.3
H 3.609 -0.966 0.701 1.2 -0.1 1.8
H 3.491 -0.073 -0.833 -0.4 -0.7 0.9
H -0.369 2.463 -2.185 -0.6 -0.1 0.7
H 0.163 1.065 -3.156 -0.7 -0.5 -0.3
H 1.132 2.562 -3.127 0.4 -0.3 0.1
H -2.228 1.661 0.811 1.0 -0.8 0.4
H -2.044 0.240 -0.236 0.8 0.6 1.7
H -1.439 0.318 2.752 -16.7 -1.8 5.2
H -3.123 -0.360 2.047 367.0 55.5 -54.6
H -1.388 -2.151 2.566 1.4 0.3 -0.5
H -0.083 -1.419 1.646 1.4 5.2 -0.2
H -1.147 -1.915 -0.201 -0.9 -0.2 0.9

Bond to hydrogen, length, relaxed length, force on H away from its neighbour:
C1–H12 1.087 1.087 -1.0
C1–H13 1.083 1.083 2.1
C1–H14 1.087 1.087 -1.2
C6–H15 1.088 1.088 0.7
C6–H16 1.088 1.088 0.8
C6–H17 1.084 1.084 0.0
C8–H18 1.087 1.087 -1.1
C8–H19 1.088 1.088 -1.9
C9–H20 1.091 1.091 -2.7
C9–H21 1.312 1.093 -375.1
C10–H22 1.089 1.089 -0.8
C10–H23 1.094 1.094 2.0
O11–H24 0.967 0.967 -1.2